Computed positions (nm) and forces (kJ/mol/nm, ±9), a distorted molecule. Atoms in the order of the SMILES, hydrogens last

C=C[C@H](S/C=C\N)C(F)(F)F

Energy above the relaxed shape: 27.2 kJ/mol

19
positions, forces
C -0.1050 0.2438 0.0432 -19 14 -4
C -0.1530 0.1203 0.0316 28 7 -68
C -0.0677 -0.0017 0.0468 -214 381 -67
S -0.0682 -0.0951 -0.1105 -12 -5 15
C 0.0880 -0.1749 -0.1023 22 21 -5
C 0.2013 -0.1062 -0.1251 -15 -2 21
N 0.2082 0.0296 -0.1467 13 -9 -18
C -0.1160 -0.0883 0.1618 -2103 3622 -702
F -0.1063 -0.0218 0.2777 -161 589 419
F -0.2438 -0.1243 0.1474 -705 180 -86
F -0.0496 -0.1910 0.1734 3132 -4782 474
H -0.1687 0.3301 0.0302 -1 1 7
H -0.0008 0.2614 0.0664 14 6 2
H -0.2576 0.1037 0.0085 16 3 11
H 0.0352 0.0266 0.0688 3 -6 0
H 0.0914 -0.2799 -0.0781 7 -19 -9
H 0.2966 -0.1571 -0.1197 11 -1 0
H 0.1215 0.0714 -0.1775 -7 2 4
H 0.2890 0.0620 -0.1968 -9 -6 7